Conformers (calculated, isolated molecules, atoms numbered as in the SMILES, hydrogens last, from a machine-learned potential, ±0.4 kJ/mol):

Cc1ccc(CCO)s1

| conformer | shape | energy above the lowest (kJ/mol) |
| --- | --- | --- |
| 1 | C4-C5-C6-C7 93°; C5-C6-C7-O8 -61°; C6-C7-O8-H19 54° | 0.0 |
| 2 | C4-C5-C6-C7 107°; C5-C6-C7-O8 -180°; C6-C7-O8-H19 180° | 6.7 |
| 3 | C4-C5-C6-C7 105°; C5-C6-C7-O8 178°; C6-C7-O8-H19 66° | 7.5 |
| 4 | C4-C5-C6-C7 123°; C5-C6-C7-O8 72°; C6-C7-O8-H19 -166° | 8.3 |
| 5 | C4-C5-C6-C7 -78°; C5-C6-C7-O8 69°; C6-C7-O8-H19 -170° | 9.5 |

Cc1ccc(O)s1

| conformer | shape | energy above the lowest (kJ/mol) |
| --- | --- | --- |
| 1 | C4-C5-O6-H13 1° | 0.0 |
| 2 | C4-C5-O6-H13 180° | 1.5 |

Clc1ccc([C@@H]2CO2)s1

| conformer | shape | energy above the lowest (kJ/mol) |
| --- | --- | --- |
| 1 | C4-C5-C6-C7 62° | 0.0 |
| 2 | C4-C5-C6-C7 -71° | 5.6 |

Clc1ccc(Oc2ccccc2)s1

| conformer | shape | energy above the lowest (kJ/mol) |
| --- | --- | --- |
| 1 | C4-C5-O6-C7 -104°; C5-O6-C7-C8 12° | 0.0 |
| 2 | C4-C5-O6-C7 -3°; C5-O6-C7-C8 95° | 4.5 |